Electron affinities of radicals, calculated (gas phase, 298.15 K, ±0.02 eV)

radical	anion	electron affinity (eV)
[CH2]S(=O)C=COCSC	[CH2-]S(=O)C=COCSC	1.941